# Computed conformers of O[C@H](c1ccccc1)n1nccn1 (gas phase, atoms numbered as in the SMILES, hydrogens last, ±0.4 kJ/mol)

| conformer | shape | ΔE (kJ/mol) |
| --- | --- | --- |
| 1 | H14-O1-C2-C3 67°; O1-C2-C3-C4 -62°; O1-C2-N9-N10 -140° | 0.00 |
| 2 | H14-O1-C2-C3 79°; O1-C2-C3-C4 -46°; O1-C2-N9-N10 -145° | 0.41 |